Proton affinities (calculated, isolated molecules, 298.15 K, ±2 kJ/mol)

CC(=O)OCS

| ion formed | atom | proton affinity (kJ/mol) |
| --- | --- | --- |
| CC(=[OH+])OCS | O | 813.4 |
| CC(=O)OC[SH2+] | S | 775.6 |
| CC(=O)[OH+]CS | O | 739.8 |

CC(=O)OC[SiH3]

| ion formed | atom | proton affinity (kJ/mol) |
| --- | --- | --- |
| CC(=[OH+])OC[SiH3] | O | 827.1 |
| CC(=O)[OH+]C[SiH3] | O | 748.6 |

CC(=O)OC[Si](C)(C)C

| ion formed | atom | proton affinity (kJ/mol) |
| --- | --- | --- |
| CC(=[OH+])OC[Si](C)(C)C | O | 850.0 |
| CC(=O)[OH+]C[Si](C)(C)C | O | 776.8 |

CC(=O)OCc1ccc(C#N)cc1

| ion formed | atom | proton affinity (kJ/mol) |
| --- | --- | --- |
| CC(=O)OCc1ccc(C#[NH+])cc1 | N | 820.4 |
| CC(=[OH+])OCc1ccc(C#N)cc1 | O | 813.0 |
| CC(=O)[OH+]Cc1ccc(C#N)cc1 | O | 740.5 |

CC(=O)OCc1ccc(F)cc1

| ion formed | atom | proton affinity (kJ/mol) |
| --- | --- | --- |
| CC(=[OH+])OCc1ccc(F)cc1 | O | 832.4 |
| CC(=O)[OH+]Cc1ccc(F)cc1 | O | 762.9 |

CC(=O)OCc1cccs1

| ion formed | atom | proton affinity (kJ/mol) |
| --- | --- | --- |
| CC(=[OH+])OCc1cccs1 | O | 837.4 |
| CC(=O)[OH+]Cc1cccs1 | O | 769.2 |

CC(=O)OCc1ccncc1

| ion formed | atom | proton affinity (kJ/mol) |
| --- | --- | --- |
| CC(=O)OCc1cc[nH+]cc1 | N | 946.0 |
| CC(=[OH+])OCc1ccncc1 | O | 819.5 |
| CC(=O)[OH+]Cc1ccncc1 | O | 747.1 |

COC(=O)COC(C)=O

| ion formed | atom | proton affinity (kJ/mol) |
| --- | --- | --- |
| COC(=O)COC(C)=[OH+] | O | 851.5 |
| COC(=[OH+])COC(C)=O | O | 851.3 |
| COC(=O)C[OH+]C(C)=O | O | 778.4 |

COc1ccc(COC(C)=O)cc1

| ion formed | atom | proton affinity (kJ/mol) |
| --- | --- | --- |
| COc1ccc(COC(C)=[OH+])cc1 | O | 861.1 |
| C[OH+]c1ccc(COC(C)=O)cc1 | O | 786.6 |

CSCOC(C)=O

| ion formed | atom | proton affinity (kJ/mol) |
| --- | --- | --- |
| CSCOC(C)=[OH+] | O | 839.0 |
| C[SH+]COC(C)=O | S | 828.7 |
| CSC[OH+]C(C)=O | O | 760.1 |

C#CC(C)OC(C)=O

| ion formed | atom | proton affinity (kJ/mol) |
| --- | --- | --- |
| C#CC(C)OC(C)=[OH+] | O | 831.6 |
| C#CC(C)[OH+]C(C)=O | O | 757.2 |

C#CC(CCC(C)=O)OC(C)=O

| ion formed | atom | proton affinity (kJ/mol) |
| --- | --- | --- |
| C#CC(CCC(C)=O)OC(C)=[OH+] | O | 891.8 |
| C#CC(CCC(C)=[OH+])OC(C)=O | O | 889.9 |